Conformers, computed (isolated molecules, atoms numbered as in the SMILES, hydrogens last, machine-learned potential, ±0.1 kcal/mol):

(4-chlorophenyl)cyclopentane (Clc1ccc(C2CCCC2)cc1):

conformer	shape	energy above the lowest (kcal/mol)
1	C4-C5-C6-C7 57°	0.00
2	C4-C5-C6-C7 -169°	0.56

FC(F)(F)[C@H]1CC[C@@H](C2CCC2)C1:

conformer	shape	energy above the lowest (kcal/mol)
1	F1-C2-C5-C6 -58°; C7-C8-C9-C10 -176°	0.00
2	F1-C2-C5-C6 -178°; C7-C8-C9-C10 -58°	0.58
3	F1-C2-C5-C6 62°; C7-C8-C9-C10 -75°	0.62
4	F1-C2-C5-C6 65°; C7-C8-C9-C10 -54°	0.63
5	F1-C2-C5-C6 -178°; C7-C8-C9-C10 62°	0.84